**Calculated enthalpies of isomers (isolated molecules, 298.15 K)**

C12H11F3O (±0.3 kcal/mol)

| isomer | relative enthalpy (kcal/mol) |
| --- | --- |
| FC(F)(F)O/C=C/c1cccc(C2CC2)c1 | 0.4 |
| FC(F)(F)O/C=C\c1cccc(C2CC2)c1 | 0.0 |

C17H31N3O3 (±0.3 kcal/mol)

| isomer | relative enthalpy (kcal/mol) |
| --- | --- |
| NC[C@@H]1OCC[C@@]2(NC(=O)NC3CCCC3)CCOCCC[C@H]12 | 4.5 |
| NC[C@@H]1OCC[C@]2(NC(=O)NC3CCCC3)CCOCCC[C@@H]12 | 2.0 |
| NC[C@@H]1OCC[C@]2(NC(=O)NC3CCCC3)CCOCCC[C@H]12 | 0.4 |
| NC[C@@H]1OCC[C@@]2(NC(=O)NC3CCCC3)CCOCCC[C@@H]12 | 0.0 |

C8H11BrF3NO (±0.2 kcal/mol)

| isomer | relative enthalpy (kcal/mol) |
| --- | --- |
| C=CN1CC[C@@H](C(F)(F)F)[C@H]1OCBr | 3.2 |
| C=CN1CC[C@@H](C(F)(F)F)[C@@H]1OCBr | 0.0 |

C7H8ClF3O2 (±0.6 kcal/mol)

| isomer | relative enthalpy (kcal/mol) |
| --- | --- |
| C=C(CCl)CO/C=C\OC(F)(F)F | 40.2 |
| C=C[C@@H](Cl)OC/C=C/OC(F)(F)F | 37.1 |
| C=CO[C@@H](/C=C/CCl)OC(F)(F)F | 34.3 |
| C=C[C@@H](CCl)OC(=O)CC(F)(F)F | 5.5 |
| O=C1[C@@H](CCl)CC[C@@H]1OC(F)(F)F | 0.0 |

C3H7ClOSSi (±0.3 kcal/mol)

| isomer | relative enthalpy (kcal/mol) |
| --- | --- |
| [SiH3]CC(=S)OCCl | 9.3 |
| O=C(CCl)SC[SiH3] | 0.0 |

C12H11ClO (±0.2 kcal/mol)

| isomer | relative enthalpy (kcal/mol) |
| --- | --- |
| O=C/C(=C\c1ccc(Cl)cc1)C1CC1 | 2.2 |
| O=C/C(=C/c1ccc(Cl)cc1)C1CC1 | 0.0 |

C7H8O3 (±0.2 kcal/mol)

| isomer | relative enthalpy (kcal/mol) |
| --- | --- |
| O=C/C(=C/C(=O)O)C1CC1 | 0.5 |
| O=C/C(=C\C(=O)O)C1CC1 | 0.0 |

C11H22 (±0.2 kcal/mol)

| isomer | relative enthalpy (kcal/mol) |
| --- | --- |
| CC(C)C/C=C\CC(C)(C)C | 1.0 |
| CC(C)C/C=C/CC(C)(C)C | 0.0 |